# Calculated electron affinities of radicals (gas phase, 298.15 K, ±2 kJ/mol)

radical: anion, electron affinity (kJ/mol)
CCCC(C)(C)[NH]: CCCC(C)(C)[NH-], 88.3
[CH2]C(=O)NC(C)(C)CCC: [CH2-]C(=O)NC(C)(C)CCC, 153.7
CN(C)C(C)(C)[CH]C(=O)O: CN(C)C(C)(C)[CH-]C(=O)O, 171.3
CCCC(C)(C)[S]: CCCC(C)(C)[S-], 208.3
CCCC(C)(C)[N]C(C)=O: CCCC(C)(C)[N-]C(C)=O, 262.4
CN(C)C(C)(C)CC([O])=O: CN(C)C(C)(C)CC(=O)[O-], 302.1